Proton affinities of N#Cc1ccc(-c2ccnc(S)n2)cc1 (computed, isolated molecules, 298.15 K, ±0.6 kcal/mol)

ion formed                      atom  proton affinity (kcal/mol)
N#Cc1ccc(-c2cc[nH+]c(S)n2)cc1   N     214.6
N#Cc1ccc(-c2ccnc(S)[nH+]2)cc1   N     212.7
[NH+]#Cc1ccc(-c2ccnc(S)n2)cc1   N     194.4
N#Cc1ccc(-c2ccnc([SH2+])n2)cc1  S     182.4